Bond strengths, computed (gas phase, 298.15 K, some bonds left out, from a machine-learned potential, ±2 kJ/mol):

**CC(C)CC(=S)OCS(C)=O**

bond: radicals formed | bond dissociation enthalpy (kJ/mol)
C-H: [CH2]C(C)CC(=S)OCS(C)=O + [H] | 428
C-H: [CH2]S(=O)COC(=S)CC(C)C + [H] | 423
C-H: CC(C)CC(=S)O[CH]S(C)=O + [H] | 413
C-H: C[C](C)CC(=S)OCS(C)=O + [H] | 405
C-C: [CH2]C(C)C + CS(=O)CO[C]=S | 386
C-C: [CH3] + C[CH]CC(=S)OCS(C)=O | 373
C-H: CC(C)[CH]C(=S)OCS(C)=O + [H] | 367
C-C: C[CH]C + [CH2]C(=S)OCS(C)=O | 327
C-O: CC(C)CC([O])=S + [CH2]S(C)=O | 253
C-S: CC(C)CC(=S)OC[S]=O + [CH3] | 227
C-S: [CH2]OC(=S)CC(C)C + C[S]=O | 209

**N#CC(=O)C1CO1**

C-C: [C]#N + O=[C]C1CO1 | 443
C-H: N#CC(=O)C1[CH]O1 + [H] | 437
C-H: N#CC(=O)[C]1CO1 + [H] | 403
C-C: N#C[C]=O + [CH]1CO1 | 380

**CCN1CCC(c2ccccc2)C1**

C-H: CCN1CCC(c2cc[c]cc2)C1 + [H] | 472
C-H: CCN1CCC(c2[c]cccc2)C1 + [H] | 471
C-H: CCN1CCC(c2c[c]ccc2)C1 + [H] | 470
C-H: [CH2]CN1CCC(c2ccccc2)C1 + [H] | 425
C-C: CCN1C[CH]CC1 + [c]1ccccc1 | 421
C-H: CCN1C[CH]C(c2ccccc2)C1 + [H] | 410
C-H: C[CH]N1CCC(c2ccccc2)C1 + [H] | 387
C-H: CCN1[CH]CC(c2ccccc2)C1 + [H] | 382
C-H: CCN1[CH]C(c2ccccc2)CC1 + [H] | 379
C-H: CCN1CC[C](c2ccccc2)C1 + [H] | 353
C-C: [CH3] + [CH2]N1CCC(c2ccccc2)C1 | 344
C-N: [CH2]C + c1ccc(C2CC[N]C2)cc1 | 327

**CS(=O)(=O)c1ncc(S(=O)(=O)CNN)o1**

C-H: CS(=O)(=O)c1n[c]c(S(=O)(=O)CNN)o1 + [H] | 507
C-H: [CH2]S(=O)(=O)c1ncc(S(=O)(=O)CNN)o1 + [H] | 441
C-H: CS(=O)(=O)c1ncc(S(=O)(=O)[CH]NN)o1 + [H] | 376
N-H: CS(=O)(=O)c1ncc(S(=O)(=O)CN[NH])o1 + [H] | 347
C-S: CS(=O)(=O)c1nc[c]o1 + NNC[S](=O)=O | 341
C-S: C[S](=O)=O + NNCS(=O)(=O)c1cn[c]o1 | 339
N-H: CS(=O)(=O)c1ncc(S(=O)(=O)C[N]N)o1 + [H] | 337
C-S: [CH3] + NNCS(=O)(=O)c1cnc([S](=O)=O)o1 | 317
C-N: [CH2]S(=O)(=O)c1cnc(S(C)(=O)=O)o1 + [NH]N | 301
C-S: CS(=O)(=O)c1ncc([S](=O)=O)o1 + [CH2]NN | 289
N-N: CS(=O)(=O)c1ncc(S(=O)(=O)C[NH])o1 + [NH2] | 287